# Geometry and vibrations of CO[C@H]1Cc2[nH]c(CO)c(Oc3ccncn3)c2S1, C12H13N3O3S (computed, isolated molecules, Å, at the energy minimum)

32
CO[C@H]1Cc2[nH]c(CO)c(Oc3ccncn3)c2S1
C 1.4400 0.1296 1.2027
H 1.7095 3.0561 -1.5461
S 0.1152 -2.1244 1.2419
H 2.2617 2.0509 0.8562
C -4.2003 0.5073 -2.4754
O -0.0674 3.6096 -0.7632
N -2.2505 1.5729 -0.9150
C -2.0180 0.4647 -1.5952
O 2.7607 -2.6045 1.6600
H -0.8969 3.1613 -0.5516
H 1.5179 -0.1145 3.3289
C 0.4812 -0.5700 0.5252
C 2.6460 -4.0118 1.5765
O -0.8216 -0.1506 -1.5394
C 0.0934 0.2269 -0.5742
C 1.9944 -0.5069 2.4274
H -5.0005 0.1130 -3.0870
H -3.6717 2.9974 -0.4870
N -4.4761 1.6271 -1.7829
C -3.4821 2.0915 -1.0477
H 3.0746 -0.4130 2.5305
C 0.7290 2.6103 -1.3836
C 0.8362 1.3881 -0.5478
H 0.3244 2.3327 -2.3605
C -2.9793 -0.1236 -2.4218
H 2.5138 -4.4482 2.5710
H 1.8052 -4.2971 0.9424
H -2.7592 -1.0254 -2.9704
H 3.5703 -4.3769 1.1408
C 1.6600 -1.9980 2.2683
N 1.6562 1.3096 0.5560
H 1.4340 -2.4843 3.2212

Harmonic vibrations (cm^-1): 26, 42, 50, 61, 92, 116, 128, 148, 168, 189, 210, 228, 249, 274, 323, 328, 349, 385, 411, 443, 451, 506, 542, 557, 576, 586, 610, 651, 659, 688, 709, 766, 785, 791, 849, 852, 868, 927, 969, 980, 1005, 1009, 1020, 1031, 1049, 1077, 1083, 1139, 1178, 1182, 1189, 1194, 1220, 1235, 1252, 1257, 1265, 1315, 1329, 1339, 1364, 1371, 1387, 1422, 1456, 1471, 1476, 1490, 1496, 1505, 1509, 1520, 1524, 1556, 1612, 1631, 1638, 3007, 3030, 3031, 3043, 3080, 3095, 3104, 3153, 3187, 3189, 3230, 3675, 3719
Zero-point energy: 651 kJ/mol
Entropy at 298.15 K (vibrations below 60 cm^-1 counted as 60): 558.2 J/(mol K)
Rotational constants (GHz): 0.652, 0.209, 0.173